Heats of reaction (calculated, gas phase, 298.15 K, machine-learned potential, ±0.6 kcal/mol)

| reaction | reaction enthalpy (kcal/mol) | ΔG (kcal/mol) |
| --- | --- | --- |
| CC1CCC(F)C1 + ClCl ⇌ CC1(Cl)CCC(F)C1 + Cl | -33.2 | -32.1 |
| CC1CCC(F)C1 + ClCl ⇌ CC1CC(F)CC1Cl + Cl | -31.1 | -30.4 |
| CCc1cnccc1S + ClCl ⇌ CCc1cnc(Cl)cc1S + Cl | -30.7 | -30.2 |
| CCc1cnccc1S + ClCl ⇌ Sc1ccncc1CCCl + Cl | -28.3 | -27.9 |
| CCc1cnccc1S + O[N+](=O)[O-] ⇌ CCc1cncc([N+](=O)[O-])c1S + O | -25.8 | -24.1 |
| CCc1cnccc1S + O[N+](=O)[O-] ⇌ CCc1cnc([N+](=O)[O-])cc1S + O | -28.5 | -27.0 |
| CCc1cnccc1S + C ⇌ CC + Cc1cnccc1S | 2.8 | 1.6 |
| CCc1cnccc1S + ClCl ⇌ CCc1c(S)ccnc1Cl + Cl | -30.8 | -30.1 |
| CCc1cnccc1S + ClCl ⇌ CC(Cl)c1cnccc1S + Cl | -28.8 | -27.7 |